**Isomers (calculated, isolated molecules, 298.15 K, from a machine-learned potential, ±1.7 kJ/mol)**

**C8H8FNO**

{"isomer": "NC(=O)c1ccc(CF)cc1", "relative_enthalpy_kj_per_mol": 0.0}
{"isomer": "CC(=O)Nc1ccc(F)cc1", "relative_enthalpy_kj_per_mol": 7.3}
{"isomer": "CC(=O)c1ncccc1CF", "relative_enthalpy_kj_per_mol": 64.3}
{"isomer": "CC(=O)Cc1ncccc1F", "relative_enthalpy_kj_per_mol": 66.2}
{"isomer": "O=CCNc1cccc(F)c1", "relative_enthalpy_kj_per_mol": 95.1}
{"isomer": "FCc1cccnc1[C@H]1CO1", "relative_enthalpy_kj_per_mol": 197.2}

**C13H19ClN2O3S**

{"isomer": "COc1cccc(NS(=O)(=O)[C@]2(N)CCC[C@H](Cl)C2)c1", "relative_enthalpy_kj_per_mol": 0.0}
{"isomer": "COc1cccc(NS(=O)(=O)[C@]2(N)CCC[C@@H](Cl)C2)c1", "relative_enthalpy_kj_per_mol": 10.9}